## Conformers of C=C[C@H](N/C=C\C(F)(F)F)C1CCC1, computed (gas phase, atoms numbered as in the SMILES, hydrogens last, machine-learned potential, ±0.4 kJ/mol)

conformer: shape, relative energy (kJ/mol)
1: C1-C2-C3-N4 2°; C2-C3-N4-C5 77°; C3-N4-C5-C6 -161°; C5-C6-C7-F8 136°; C2-C3-C11-C12 -64°, 0.0
2: C1-C2-C3-N4 1°; C2-C3-N4-C5 83°; C3-N4-C5-C6 -159°; C5-C6-C7-F8 -90°; C2-C3-C11-C12 -179°, 1.4
3: C1-C2-C3-N4 -121°; C2-C3-N4-C5 67°; C3-N4-C5-C6 -162°; C5-C6-C7-F8 20°; C2-C3-C11-C12 -66°, 2.2
4: C1-C2-C3-N4 1°; C2-C3-N4-C5 81°; C3-N4-C5-C6 -160°; C5-C6-C7-F8 128°; C2-C3-C11-C12 76°, 4.8
5: C1-C2-C3-N4 -6°; C2-C3-N4-C5 142°; C3-N4-C5-C6 163°; C5-C6-C7-F8 -11°; C2-C3-C11-C12 176°, 5.0